# Computed conformers of O=C(O)CC(=O)OC1CC1 (gas phase, atoms numbered as in the SMILES, hydrogens last, machine-learned potential, ±0.1 kcal/mol)

conformer: shape | relative energy (kcal/mol)
- 1: O1-C2-O3-H11 -179°; O1-C2-C4-C5 177°; C2-C4-C5-O6 3°; C4-C5-O7-C8 180°; C5-O7-C8-C9 -92°; hydrogen bond O3-H···O6 1.74 Å | 0.00
- 2: O1-C2-O3-H11 1°; O1-C2-C4-C5 3°; C2-C4-C5-O6 -102°; C4-C5-O7-C8 -172°; C5-O7-C8-C9 85° | 0.27
- 3: O1-C2-O3-H11 0°; O1-C2-C4-C5 0°; C2-C4-C5-O6 -97°; C4-C5-O7-C8 -176°; C5-O7-C8-C9 -161° | 0.92
- 4: O1-C2-O3-H11 0°; O1-C2-C4-C5 128°; C2-C4-C5-O6 131°; C4-C5-O7-C8 178°; C5-O7-C8-C9 -160° | 0.93
- 5: O1-C2-O3-H11 0°; O1-C2-C4-C5 -6°; C2-C4-C5-O6 102°; C4-C5-O7-C8 177°; C5-O7-C8-C9 93° | 0.93

18
O=C(O)CC(=O)OC1CC1 conformer 1, 0.00 kcal/mol
O 2.0337 3.3454 -1.7828
C 1.5973 2.2289 -1.7536
O 1.4996 1.4744 -2.8457
C 1.1390 1.6293 -0.4279
C 0.5402 0.2493 -0.4381
O 0.4366 -0.4674 -1.4095
O 0.1397 -0.1054 0.7816
C -0.4518 -1.3946 0.8739
C -1.9296 -1.4810 0.7167
C -1.2887 -1.6016 2.0816
H 1.1115 0.6119 -2.5991
H 0.4240 2.3192 0.0177
H 1.9983 1.6246 0.2425
H 0.1785 -2.1813 0.4917
H -2.3315 -2.3645 0.2468
H -2.4497 -0.5604 0.5019
H -1.3917 -0.7578 2.7457
H -1.2554 -2.5688 2.5567

18
O=C(O)CC(=O)OC1CC1 conformer 2, 0.27 kcal/mol
O 1.0447 -2.0281 0.0031
C 0.0985 -2.3138 -0.6781
O 0.0826 -3.3659 -1.5175
C -1.2165 -1.5773 -0.7129
C -1.1608 -0.3708 0.1867
O -1.6515 -0.3066 1.2797
O -0.4763 0.6210 -0.4068
C -0.2063 1.7345 0.4258
C 1.0028 1.6457 1.2895
C 1.0053 2.5046 0.0441
H 0.9429 -3.7959 -1.4314
H -1.4227 -1.2869 -1.7414
H -2.0025 -2.2475 -0.3739
H -1.0926 2.2331 0.7850
H 0.9666 2.1262 2.2543
H 1.5493 0.7159 1.2448
H 1.5610 2.1348 -0.8034
H 0.9755 3.5773 0.1522

18
O=C(O)CC(=O)OC1CC1 conformer 3, 0.92 kcal/mol
O 2.0959 -1.7560 -0.8578
C 1.1374 -1.9693 -1.5468
O 1.2035 -2.6038 -2.7331
C -0.2848 -1.5859 -1.2252
C -0.3547 -0.8870 0.1069
O -0.6451 -1.4182 1.1429
O -0.0303 0.4105 -0.0242
C 0.0188 1.1310 1.1932
C -0.0554 2.6061 1.0429
C -1.2185 1.8358 1.6294
H 2.1334 -2.8235 -2.8727
H -0.6552 -0.9447 -2.0229
H -0.8901 -2.4882 -1.1912
H 0.6671 0.6811 1.9281
H 0.5507 3.2108 1.6985
H -0.1731 2.9817 0.0385
H -2.0899 1.7149 1.0048
H -1.4097 1.9047 2.6885

18
O=C(O)CC(=O)OC1CC1 conformer 4, 0.93 kcal/mol
O -2.5779 -1.1018 -1.8502
C -1.4004 -0.8739 -1.8725
O -0.4598 -1.8312 -1.7414
C -0.7710 0.4792 -2.0792
C 0.2462 0.8132 -1.0134
O 1.3539 1.2240 -1.2195
O -0.2808 0.6170 0.2090
C 0.6083 0.8562 1.2852
C 0.2148 0.2092 2.5620
C 1.4021 -0.3040 1.7764
H -0.9315 -2.6657 -1.6272
H -1.5648 1.2214 -2.0706
H -0.2622 0.4984 -3.0398
H 1.0458 1.8417 1.2726
H -0.6829 -0.3886 2.5409
H 0.3935 0.7513 3.4770
H 1.2705 -1.2328 1.2432
H 2.3965 -0.1135 2.1475